Calculated positions (bohr), relaxed molecules. Atoms in no particular order

atom	x (bohr)	y (bohr)	z (bohr)
C1	1.563	-3.690	0.559
H2	2.753	0.899	-0.733
H3	0.207	1.474	-2.831
H4	-5.674	-0.443	-0.313
H5	4.112	-4.339	3.779
N6	-2.482	-2.607	-0.927
H7	-3.684	0.884	-2.639
H8	-5.490	-1.869	-3.304
F9	-0.483	5.855	-1.492
H10	3.521	-0.991	3.071
C11	0.118	4.860	0.755
C12	0.711	0.822	-0.946
H13	0.891	-5.621	0.533
F14	2.589	5.276	1.087
C15	-4.398	-0.888	-1.866
C16	-0.250	-1.830	-0.504
F17	-1.134	6.097	2.521
C18	3.441	-2.940	2.449
O19	4.163	-3.356	-0.114
O20	-0.484	2.409	0.919

Bonds of each atom but hydrogen, with their lengths:
C1: H13 2.045, C16 2.807, C18 2.768, O19 2.706
N6: C15 2.740, C16 2.401
F9: C11 2.530
C11: F9 2.530, F14 2.528, F17 2.493, O20 2.529
C12: H2 2.055, H3 2.057, C16 2.855, O20 2.725
F14: C11 2.528
C15: H4 2.059, N6 2.740, H7 2.061, H8 2.055
C16: C1 2.807, N6 2.401, C12 2.855
F17: C11 2.493
C18: C1 2.768, H5 2.044, H10 2.047, O19 2.695
O19: C1 2.706, C18 2.695
O20: C11 2.529, C12 2.725

Double bond: N6=C16

SMILES: C/N=C(\COC(F)(F)F)[C@@H]1CO1

Atoms in the order of the SMILES: C15, N6, C16, C12, O20, C11, F9, F17, F14, C1, C18, O19

atom	x (bohr)	y (bohr)	z (bohr)
H1	-2.865	-1.943	-2.813
C2	-1.010	-2.697	-2.409
H3	2.829	1.830	1.949
C4	0.853	2.289	1.615
F5	-0.640	-1.189	3.906
H6	2.114	-2.753	0.055
H7	0.186	3.447	3.180
H8	1.400	2.541	-2.819
C9	-0.722	-0.104	1.496
C10	0.256	-1.991	-0.353
H11	-2.688	0.363	1.095
H12	-0.225	-4.036	-3.734
S13	0.517	4.240	-1.169

Bonds of each atom but hydrogen, with their lengths:
C2: H1 2.043, C10 2.516, H12 2.041
C4: H3 2.056, H7 2.058, C9 2.867, S13 3.416
F5: C9 2.644
C9: C4 2.867, F5 2.644, C10 2.817, H11 2.060
C10: C2 2.516, H6 2.049, C9 2.817
S13: C4 3.416, H8 2.528

Double bond: C2=C10

SMILES: C=C[C@@H](F)CS

Atoms in the order of the SMILES: C2, C10, C9, F5, C4, S13

atom	x (bohr)	y (bohr)	z (bohr)
H1	-3.368	-1.394	-5.129
H2	-0.563	-4.765	-4.961
C3	0.715	-4.405	-3.384
H4	-4.874	-2.012	-1.100
H5	2.370	-2.465	2.292
O6	4.030	8.183	0.153
C7	1.401	-4.282	2.340
H8	0.481	-4.452	4.176
H9	-3.470	1.652	-6.515
C10	5.044	7.838	4.548
N11	-0.558	1.882	1.004
H12	2.809	-5.782	2.190
H13	-5.683	0.841	-4.134
C14	3.698	7.074	2.153
H15	1.851	4.173	3.983
H16	-3.886	-7.497	1.797
H17	4.526	6.683	6.169
H18	2.182	-5.853	-3.440
H19	-0.595	5.574	-0.505
H20	1.624	-2.581	-3.701
N21	2.104	5.093	2.345
C22	0.731	4.146	0.178
H23	7.070	7.699	4.231
C24	-3.745	0.597	-4.780
H25	-4.260	-7.568	-1.515
O26	-2.000	1.642	-3.024
H27	2.053	3.770	-1.362
H28	-3.736	-1.598	1.999
H29	4.604	9.805	4.946
C30	-1.893	0.729	-0.622
H31	-1.670	-9.106	-0.093
C32	-3.176	-1.697	0.019
C33	-2.871	-7.434	0.005
Si34	-0.946	-4.492	-0.270

Bonds of each atom but hydrogen, with their lengths:
C3: H2 2.062, H18 2.062, H20 2.062, Si34 3.530
O6: C14 2.311
C7: H5 2.060, H8 2.061, H12 2.063, Si34 3.516
C10: C14 2.852, H17 2.057, H23 2.055, H29 2.055
N11: C22 2.733, C30 2.399
C14: O6 2.311, C10 2.852, N21 2.550
N21: C14 2.550, H15 1.896, C22 2.735
C22: N11 2.733, H19 2.065, N21 2.735, H27 2.064
C24: H1 2.056, H9 2.049, H13 2.057, O26 2.687
O26: C24 2.687, C30 2.572
C30: N11 2.399, O26 2.572, C32 2.818
C32: H4 2.058, H28 2.060, C30 2.818, Si34 3.587
C33: H16 2.060, H25 2.063, H31 2.061, Si34 3.527
Si34: C3 3.530, C7 3.516, C32 3.587, C33 3.527

Double bonds: O6=C14, N11=C30

SMILES: CO/C(C[Si](C)(C)C)=N\CNC(C)=O

Atoms in the order of the SMILES: C24, O26, C30, C32, Si34, C33, C3, C7, N11, C22, N21, C14, C10, O6